## Conformers (calculated, isolated molecules, atoms numbered as in the SMILES, hydrogens last, ±0.1 kcal/mol)

### NC(=O)c1ccc(N[N+](=O)[O-])o1

| conformer | shape | ΔE (kcal/mol) |
| --- | --- | --- |
| 1 | H13-N1-C2-O3 6°; N1-C2-C4-C5 179°; C6-C7-N8-N9 -108°; C7-N8-N9-O10 25° | 0.00 |
| 2 | H13-N1-C2-O3 -174°; N1-C2-C4-C5 -177°; C6-C7-N8-N9 93°; C7-N8-N9-O10 -159° | 0.45 |
| 3 | H13-N1-C2-O3 10°; N1-C2-C4-C5 -11°; C6-C7-N8-N9 40°; C7-N8-N9-O10 -26° | 3.78 |

### NC(=O)c1ccc(O)o1

| conformer | shape | ΔE (kcal/mol) |
| --- | --- | --- |
| 1 | H10-N1-C2-O3 -177°; N1-C2-C4-C5 179°; C6-C7-O8-H14 -180° | 0.00 |
| 2 | H10-N1-C2-O3 179°; N1-C2-C4-C5 -179°; C6-C7-O8-H14 -1° | 0.10 |
| 3 | H10-N1-C2-O3 158°; N1-C2-C4-C5 -8°; C6-C7-O8-H14 -178° | 1.88 |
| 4 | H10-N1-C2-O3 11°; N1-C2-C4-C5 -10°; C6-C7-O8-H14 0° | 3.67 |

### NC(=O)c1ccc([N+](=O)[O-])o1

| conformer | shape | ΔE (kcal/mol) |
| --- | --- | --- |
| 1 | H12-N1-C2-O3 -1°; N1-C2-C4-C5 -180°; C6-C7-N8-O9 -179° | 0.00 |
| 2 | H12-N1-C2-O3 180°; N1-C2-C4-C5 0°; C6-C7-N8-O9 180° | 4.81 |

### NCc1ccc(C(F)F)o1

| conformer | shape | ΔE (kcal/mol) |
| --- | --- | --- |
| 1 | H11-N1-C2-C3 -61°; N1-C2-C3-C4 -113°; C5-C6-C7-F8 -8° | 0.00 |
| 2 | H11-N1-C2-C3 -61°; N1-C2-C3-C4 -115°; C5-C6-C7-F8 121° | 0.10 |
| 3 | H11-N1-C2-C3 -172°; N1-C2-C3-C4 13°; C5-C6-C7-F8 12° | 0.77 |
| 4 | H11-N1-C2-C3 -60°; N1-C2-C3-C4 -116°; C5-C6-C7-F8 11° | 1.22 |
| 5 | H11-N1-C2-C3 66°; N1-C2-C3-C4 -111°; C5-C6-C7-F8 -107° | 1.38 |

### NCc1ccc(C2CCC2)o1

| conformer | shape | ΔE (kcal/mol) |
| --- | --- | --- |
| 1 | H12-N1-C2-C3 55°; N1-C2-C3-C4 -114°; C5-C6-C7-C8 -127° | 0.00 |
| 2 | H12-N1-C2-C3 68°; N1-C2-C3-C4 15°; C5-C6-C7-C8 127° | 1.13 |
| 3 | H12-N1-C2-C3 -175°; N1-C2-C3-C4 -115°; C5-C6-C7-C8 -126° | 1.31 |
| 4 | H12-N1-C2-C3 -61°; N1-C2-C3-C4 -113°; C5-C6-C7-C8 -52° | 1.31 |

### NCc1ccc([C@H]2CO2)o1

| conformer | shape | ΔE (kcal/mol) |
| --- | --- | --- |
| 1 | H11-N1-C2-C3 55°; N1-C2-C3-C4 -113°; C5-C6-C7-C8 -60° | 0.00 |
| 2 | H11-N1-C2-C3 60°; N1-C2-C3-C4 112°; C5-C6-C7-C8 -61° | 0.03 |
| 3 | H11-N1-C2-C3 175°; N1-C2-C3-C4 113°; C5-C6-C7-C8 -63° | 1.23 |